Bond dissociation enthalpies, calculated (isolated molecules, 298.15 K, some bonds left out, from a machine-learned potential, ±1.9 kJ/mol)

ClCC1C=N1:

{"bond": "C-C", "radicals_formed": "[CH2]Cl + [CH]1C=N1", "bond_dissociation_enthalpy_kj_per_mol": 386.5}
{"bond": "C-H", "radicals_formed": "Cl[CH]C1C=N1 + [H]", "bond_dissociation_enthalpy_kj_per_mol": 388.8}
{"bond": "C-H", "radicals_formed": "ClC[C]1C=N1 + [H]", "bond_dissociation_enthalpy_kj_per_mol": 426.0}
{"bond": "C-H", "radicals_formed": "ClCC1[C]=N1 + [H]", "bond_dissociation_enthalpy_kj_per_mol": 419.4}

CSCC=NCSC:

{"bond": "C-S", "radicals_formed": "[CH3] + CSCN=CC[S]", "bond_dissociation_enthalpy_kj_per_mol": 316.7}
{"bond": "C-S", "radicals_formed": "C[S] + [CH2]C=NCSC", "bond_dissociation_enthalpy_kj_per_mol": 264.3}
{"bond": "C-C", "radicals_formed": "[CH2]SC + [CH]=NCSC", "bond_dissociation_enthalpy_kj_per_mol": 355.4}
{"bond": "C-N", "radicals_formed": "CSCC=[N] + [CH2]SC", "bond_dissociation_enthalpy_kj_per_mol": 286.9}
{"bond": "C-S", "radicals_formed": "[CH2]N=CCSC + C[S]", "bond_dissociation_enthalpy_kj_per_mol": 258.5}
{"bond": "C-S", "radicals_formed": "CSCC=NC[S] + [CH3]", "bond_dissociation_enthalpy_kj_per_mol": 312.3}
{"bond": "C-H", "radicals_formed": "[CH2]SCC=NCSC + [H]", "bond_dissociation_enthalpy_kj_per_mol": 396.4}
{"bond": "C-H", "radicals_formed": "CS[CH]C=NCSC + [H]", "bond_dissociation_enthalpy_kj_per_mol": 352.5}
{"bond": "C-H", "radicals_formed": "CSC[C]=NCSC + [H]", "bond_dissociation_enthalpy_kj_per_mol": 408.7}
{"bond": "C-H", "radicals_formed": "CS[CH]N=CCSC + [H]", "bond_dissociation_enthalpy_kj_per_mol": 350.1}
{"bond": "C-H", "radicals_formed": "[CH2]SCN=CCSC + [H]", "bond_dissociation_enthalpy_kj_per_mol": 398.9}

OCCc1ncco1:

{"bond": "C-O", "radicals_formed": "[OH] + [CH2]Cc1ncco1", "bond_dissociation_enthalpy_kj_per_mol": 410.2}
{"bond": "C-C", "radicals_formed": "[CH2]O + [CH2]c1ncco1", "bond_dissociation_enthalpy_kj_per_mol": 325.5}
{"bond": "C-C", "radicals_formed": "[CH2]CO + [c]1ncco1", "bond_dissociation_enthalpy_kj_per_mol": 484.9}
{"bond": "O-H", "radicals_formed": "[O]CCc1ncco1 + [H]", "bond_dissociation_enthalpy_kj_per_mol": 451.4}
{"bond": "C-H", "radicals_formed": "O[CH]Cc1ncco1 + [H]", "bond_dissociation_enthalpy_kj_per_mol": 397.5}
{"bond": "C-H", "radicals_formed": "OC[CH]c1ncco1 + [H]", "bond_dissociation_enthalpy_kj_per_mol": 376.3}
{"bond": "C-H", "radicals_formed": "OCCc1n[c]co1 + [H]", "bond_dissociation_enthalpy_kj_per_mol": 499.8}
{"bond": "C-H", "radicals_formed": "OCCc1nc[c]o1 + [H]", "bond_dissociation_enthalpy_kj_per_mol": 509.0}

CC(CN)CN(C)C:

{"bond": "C-C", "radicals_formed": "[CH3] + CN(C)C[CH]CN", "bond_dissociation_enthalpy_kj_per_mol": 373.6}
{"bond": "C-C", "radicals_formed": "C[CH]CN(C)C + [CH2]N", "bond_dissociation_enthalpy_kj_per_mol": 339.8}
{"bond": "C-N", "radicals_formed": "[CH2]C(C)CN(C)C + [NH2]", "bond_dissociation_enthalpy_kj_per_mol": 360.8}
{"bond": "C-C", "radicals_formed": "C[CH]CN + [CH2]N(C)C", "bond_dissociation_enthalpy_kj_per_mol": 338.1}
{"bond": "C-N", "radicals_formed": "[CH2]C(C)CN + C[N]C", "bond_dissociation_enthalpy_kj_per_mol": 334.8}
{"bond": "C-N", "radicals_formed": "C[N]CC(C)CN + [CH3]", "bond_dissociation_enthalpy_kj_per_mol": 326.4}
{"bond": "C-H", "radicals_formed": "[CH2]C(CN)CN(C)C + [H]", "bond_dissociation_enthalpy_kj_per_mol": 427.3}
{"bond": "C-H", "radicals_formed": "C[C](CN)CN(C)C + [H]", "bond_dissociation_enthalpy_kj_per_mol": 408.7}
{"bond": "C-H", "radicals_formed": "CC([CH]N)CN(C)C + [H]", "bond_dissociation_enthalpy_kj_per_mol": 390.4}
{"bond": "N-H", "radicals_formed": "CC(C[NH])CN(C)C + [H]", "bond_dissociation_enthalpy_kj_per_mol": 416.9}
{"bond": "C-H", "radicals_formed": "CC([CH]N(C)C)CN + [H]", "bond_dissociation_enthalpy_kj_per_mol": 387.5}
{"bond": "C-H", "radicals_formed": "[CH2]N(C)CC(C)CN + [H]", "bond_dissociation_enthalpy_kj_per_mol": 386.9}

C1CSC2CCNC2C1:

{"bond": "C-H", "radicals_formed": "[CH]1CSC2CCNC2C1 + [H]", "bond_dissociation_enthalpy_kj_per_mol": 406.6}
{"bond": "C-H", "radicals_formed": "[CH]1CCC2NCCC2S1 + [H]", "bond_dissociation_enthalpy_kj_per_mol": 389.9}
{"bond": "C-H", "radicals_formed": "C1CS[C]2CCNC2C1 + [H]", "bond_dissociation_enthalpy_kj_per_mol": 379.5}
{"bond": "C-H", "radicals_formed": "[CH]1CNC2CCCSC12 + [H]", "bond_dissociation_enthalpy_kj_per_mol": 412.1}
{"bond": "C-H", "radicals_formed": "[CH]1CC2SCCCC2N1 + [H]", "bond_dissociation_enthalpy_kj_per_mol": 381.0}
{"bond": "N-H", "radicals_formed": "C1CSC2CC[N]C2C1 + [H]", "bond_dissociation_enthalpy_kj_per_mol": 384.0}
{"bond": "C-H", "radicals_formed": "C1CSC2CCN[C]2C1 + [H]", "bond_dissociation_enthalpy_kj_per_mol": 370.5}
{"bond": "C-H", "radicals_formed": "[CH]1CCSC2CCNC12 + [H]", "bond_dissociation_enthalpy_kj_per_mol": 416.8}

OC1C2CCCC12:

{"bond": "C-O", "radicals_formed": "[OH] + [CH]1C2CCCC12", "bond_dissociation_enthalpy_kj_per_mol": 421.0}
{"bond": "O-H", "radicals_formed": "[O]C1C2CCCC12 + [H]", "bond_dissociation_enthalpy_kj_per_mol": 380.2}
{"bond": "C-H", "radicals_formed": "O[C]1C2CCCC12 + [H]", "bond_dissociation_enthalpy_kj_per_mol": 422.2}
{"bond": "C-H", "radicals_formed": "OC1[C]2CCCC21 + [H]", "bond_dissociation_enthalpy_kj_per_mol": 453.4}
{"bond": "C-H", "radicals_formed": "OC1C2[CH]CCC12 + [H]", "bond_dissociation_enthalpy_kj_per_mol": 404.1}
{"bond": "C-H", "radicals_formed": "OC1C2C[CH]CC12 + [H]", "bond_dissociation_enthalpy_kj_per_mol": 406.8}

[O-][O+]=Cc1cccs1:

{"bond": "C-H", "radicals_formed": "[O-][O+]=[C]c1cccs1 + [H]", "bond_dissociation_enthalpy_kj_per_mol": 460.7}
{"bond": "C-H", "radicals_formed": "[O-][O+]=Cc1[c]ccs1 + [H]", "bond_dissociation_enthalpy_kj_per_mol": 486.0}
{"bond": "C-H", "radicals_formed": "[O-][O+]=Cc1c[c]cs1 + [H]", "bond_dissociation_enthalpy_kj_per_mol": 483.5}
{"bond": "C-H", "radicals_formed": "[O-][O+]=Cc1cc[c]s1 + [H]", "bond_dissociation_enthalpy_kj_per_mol": 488.2}

c1cc2c(o1)CCCC2:

{"bond": "C-H", "radicals_formed": "[c]1cc2c(o1)CCCC2 + [H]", "bond_dissociation_enthalpy_kj_per_mol": 499.7}
{"bond": "C-H", "radicals_formed": "[c]1coc2c1CCCC2 + [H]", "bond_dissociation_enthalpy_kj_per_mol": 499.3}
{"bond": "C-H", "radicals_formed": "[CH]1CCCc2ccoc21 + [H]", "bond_dissociation_enthalpy_kj_per_mol": 353.2}
{"bond": "C-H", "radicals_formed": "[CH]1CCc2ccoc2C1 + [H]", "bond_dissociation_enthalpy_kj_per_mol": 414.9}
{"bond": "C-H", "radicals_formed": "[CH]1CCc2occc2C1 + [H]", "bond_dissociation_enthalpy_kj_per_mol": 414.8}
{"bond": "C-H", "radicals_formed": "[CH]1CCCc2occc21 + [H]", "bond_dissociation_enthalpy_kj_per_mol": 369.8}